Geometry, computed (isolated molecules, Å, at the energy minimum):

33
C10H17NO2S3
H 2.22 -1.14 2.69
O -2.85 -0.84 0.01
H 0.63 -0.60 3.21
C 1.76 -0.79 0.01
H -0.77 2.68 -3.21
O -0.91 -1.68 -1.31
H -2.51 2.82 -3.50
H 0.91 1.53 2.01
S 2.57 0.77 0.43
C -1.20 0.88 -1.08
C 2.45 -2.16 0.21
C 1.16 -2.66 0.91
H -1.52 0.36 -3.17
H 2.74 -2.68 -0.69
S -1.48 -0.74 -0.39
C 1.35 -0.56 2.39
H -1.21 -0.89 1.78
S -1.95 3.44 -1.25
H -2.64 1.71 0.30
C 0.76 -1.17 1.12
H 2.48 1.26 2.78
H 1.26 -3.26 1.81
C -1.70 1.99 -0.16
N -0.61 -0.71 0.99
C 1.77 0.86 2.06
H 0.49 -3.14 0.21
H -2.99 0.80 -2.27
C -1.76 2.49 -2.79
H 1.31 -0.73 -0.98
H 3.30 -2.09 0.89
C -1.93 1.03 -2.41
H -0.12 0.97 -1.22
H -0.97 2.24 0.61
SMILES: O=S(=O)(N[C@]12CCS[C@H]1CC2)[C@H]1CCSC1